## Vibrations (calculated, isolated molecules, harmonic)

### C[C@@H]1CCC[C@@H](F)[C@@H]([P@@](C)CNN)NC1, C10H23FN3P

Harmonic vibrations (cm^-1): 31, 46, 79, 87, 101, 109, 141, 147, 172, 212, 227, 232, 246, 265, 284, 299, 305, 330, 335, 338, 364, 405, 426, 484, 521, 531, 639, 698, 735, 742, 780, 790, 801, 830, 854, 865, 896, 904, 914, 924, 952, 965, 975, 1007, 1034, 1055, 1082, 1100, 1114, 1138, 1144, 1149, 1167, 1188, 1212, 1226, 1231, 1274, 1284, 1298, 1314, 1323, 1333, 1335, 1339, 1361, 1374, 1391, 1399, 1405, 1408, 1417, 1421, 1463, 1466, 1473, 1484, 1488, 1490, 1504, 1505, 1509, 1516, 1528, 1681, 2941, 3005, 3022, 3026, 3027, 3028, 3037, 3047, 3056, 3065, 3067, 3069, 3075, 3077, 3084, 3099, 3108, 3110, 3142, 3422, 3524, 3534, 3558
Zero-point energy: 9.220 eV
Entropy at 298.15 K (vibrations below 60 cm^-1 counted as 60): 555.3 J/(mol K)
Rotational constants (GHz): 0.846, 0.327, 0.284

### C[C@@H]1CCC[C@@H](F)[C@@H]([P@](C)CNN)NC1, C10H23FN3P

Harmonic vibrations (cm^-1): 33, 54, 54, 85, 126, 133, 153, 160, 194, 206, 212, 226, 226, 254, 259, 297, 313, 319, 352, 370, 388, 403, 441, 484, 502, 539, 613, 683, 712, 722, 735, 781, 821, 833, 847, 855, 887, 901, 912, 919, 959, 973, 974, 998, 1033, 1045, 1073, 1101, 1113, 1120, 1156, 1161, 1176, 1180, 1217, 1237, 1248, 1270, 1273, 1282, 1306, 1313, 1326, 1338, 1344, 1360, 1372, 1391, 1395, 1402, 1410, 1418, 1420, 1454, 1468, 1476, 1481, 1489, 1495, 1502, 1505, 1507, 1510, 1523, 1682, 2997, 3008, 3011, 3020, 3021, 3025, 3028, 3029, 3038, 3054, 3057, 3061, 3078, 3079, 3081, 3100, 3114, 3115, 3124, 3416, 3548, 3564, 3578
Zero-point energy: 9.213 eV
Entropy at 298.15 K (vibrations below 60 cm^-1 counted as 60): 554.2 J/(mol K)
Rotational constants (GHz): 0.873, 0.329, 0.272

### C[C@@H]1CCC[C@@H](F)[C@H]([P@](C)CNN)NC1, C10H23FN3P

Harmonic vibrations (cm^-1): 34, 61, 72, 101, 128, 143, 157, 170, 190, 199, 224, 233, 257, 270, 288, 303, 311, 329, 340, 385, 393, 409, 432, 451, 468, 534, 568, 683, 733, 741, 750, 811, 846, 857, 870, 888, 900, 908, 926, 947, 972, 984, 990, 1037, 1050, 1078, 1096, 1099, 1110, 1136, 1140, 1156, 1174, 1203, 1206, 1237, 1242, 1268, 1284, 1301, 1309, 1322, 1330, 1332, 1341, 1342, 1368, 1383, 1398, 1407, 1412, 1414, 1425, 1473, 1477, 1482, 1490, 1496, 1501, 1504, 1505, 1510, 1512, 1561, 1681, 2911, 2958, 2993, 3008, 3024, 3028, 3030, 3037, 3043, 3046, 3050, 3051, 3052, 3088, 3100, 3109, 3112, 3114, 3128, 3421, 3473, 3536, 3556
Zero-point energy: 9.232 eV
Entropy at 298.15 K (vibrations below 60 cm^-1 counted as 60): 547.4 J/(mol K)
Rotational constants (GHz): 0.647, 0.395, 0.279

### C[C@@H]1CCC[C@@H](N(C)[C@@H]2CCC[C@H]3CCCCC[C@@]32Br)CN1, C19H35BrN2

Harmonic vibrations (cm^-1): 20, 31, 64, 82, 105, 127, 153, 154, 167, 173, 210, 217, 231, 240, 245, 252, 271, 293, 302, 304, 320, 341, 351, 360, 389, 397, 398, 419, 449, 462, 499, 508, 528, 538, 544, 569, 589, 623, 683, 733, 758, 784, 799, 805, 832, 850, 859, 868, 874, 876, 888, 894, 921, 946, 966, 970, 976, 986, 1004, 1010, 1031, 1047, 1049, 1066, 1069, 1082, 1090, 1102, 1111, 1117, 1124, 1133, 1138, 1150, 1155, 1168, 1177, 1180, 1201, 1207, 1234, 1236, 1237, 1247, 1262, 1265, 1286, 1297, 1306, 1311, 1326, 1328, 1332, 1344, 1348, 1364, 1364, 1371, 1377, 1379, 1381, 1382, 1388, 1390, 1393, 1395, 1398, 1403, 1406, 1407, 1408, 1423, 1466, 1480, 1484, 1487, 1490, 1492, 1494, 1495, 1498, 1501, 1502, 1504, 1505, 1510, 1511, 1516, 1523, 1532, 2962, 2968, 2980, 2990, 3009, 3012, 3014, 3020, 3024, 3028, 3028, 3030, 3034, 3037, 3042, 3054, 3060, 3061, 3063, 3066, 3071, 3075, 3075, 3086, 3089, 3093, 3095, 3099, 3102, 3105, 3107, 3119, 3148, 3165, 3537
Zero-point energy: 14.322 eV
Entropy at 298.15 K (vibrations below 60 cm^-1 counted as 60): 626.4 J/(mol K)
Rotational constants (GHz): 0.399, 0.136, 0.123

### C[C@@H]1CCC[C@@H](N(C)[C@H]2CCC[C@H]3CCCCC[C@@]32Br)CN1, C19H35BrN2

Harmonic vibrations (cm^-1): 22, 33, 46, 69, 89, 106, 118, 138, 143, 181, 194, 198, 211, 229, 237, 246, 257, 275, 288, 299, 311, 342, 351, 354, 380, 390, 395, 411, 460, 466, 490, 503, 523, 528, 543, 555, 569, 607, 644, 732, 754, 778, 790, 819, 835, 848, 853, 867, 886, 891, 905, 910, 938, 952, 964, 974, 980, 989, 1004, 1022, 1028, 1048, 1057, 1070, 1073, 1084, 1092, 1104, 1108, 1118, 1124, 1131, 1151, 1156, 1163, 1170, 1189, 1198, 1205, 1208, 1232, 1236, 1242, 1253, 1255, 1266, 1286, 1292, 1298, 1307, 1312, 1323, 1329, 1343, 1349, 1360, 1364, 1370, 1371, 1378, 1382, 1385, 1388, 1392, 1393, 1395, 1401, 1402, 1407, 1409, 1412, 1432, 1461, 1478, 1481, 1481, 1485, 1490, 1493, 1494, 1495, 1500, 1501, 1503, 1507, 1510, 1510, 1514, 1515, 1536, 2962, 2968, 2971, 2990, 2991, 3009, 3012, 3019, 3021, 3025, 3026, 3028, 3029, 3034, 3036, 3039, 3043, 3049, 3057, 3062, 3072, 3074, 3075, 3077, 3078, 3085, 3096, 3098, 3102, 3103, 3104, 3105, 3117, 3134, 3539
Zero-point energy: 14.290 eV
Entropy at 298.15 K (vibrations below 60 cm^-1 counted as 60): 640.3 J/(mol K)
Rotational constants (GHz): 0.387, 0.133, 0.127

### C[C@@H]1CCC[C@@H](N(C)c2cncc3nnccc23)[C@@H]1Cl, C15H19ClN4

Harmonic vibrations (cm^-1): 26, 38, 68, 103, 130, 131, 153, 170, 200, 212, 225, 232, 253, 260, 300, 322, 360, 373, 417, 428, 444, 474, 481, 488, 527, 545, 564, 619, 623, 677, 702, 732, 746, 809, 812, 831, 850, 869, 875, 891, 905, 919, 960, 968, 973, 998, 1001, 1011, 1034, 1065, 1078, 1092, 1102, 1110, 1128, 1139, 1150, 1166, 1170, 1196, 1205, 1248, 1252, 1264, 1292, 1295, 1311, 1314, 1331, 1345, 1367, 1367, 1381, 1390, 1404, 1408, 1412, 1418, 1428, 1442, 1464, 1489, 1491, 1500, 1501, 1508, 1510, 1521, 1529, 1574, 1623, 1643, 2978, 2984, 3013, 3030, 3032, 3036, 3062, 3077, 3086, 3099, 3106, 3110, 3113, 3121, 3141, 3184, 3192, 3199, 3215
Zero-point energy: 8.873 eV
Entropy at 298.15 K (vibrations below 60 cm^-1 counted as 60): 553.4 J/(mol K)
Rotational constants (GHz): 0.542, 0.212, 0.198